# Calculated tautomers (isolated molecules, 298.15 K, from a machine-learned potential, ±0.4 kcal/mol)

tautomer A: tautomer B, ΔH (A to B) (kcal/mol), ΔG (A to B) (kcal/mol), B at equilibrium (%)
- FC1=CC=CCC1=S: Fc1ccccc1S, -27.1, -27.0, >99
- N#Cc1ccccc1C(=N)O: N#Cc1ccccc1C(N)=O, -12.5, -12.8, >99
- N#CC1=CC=CCC1=O: N#Cc1ccccc1O, -21.7, -20.7, >99